Calculated positions (Å), displacements from the relaxed shape (Å), forces (eV/Å, ±0.009) and work on the way back, half of force times distance (eV), distorted molecules. Atoms in the order of the SMILES, hydrogens last

N#Cc1ccc(/C=C\C=C\c2ccco2)cc1:

Positions:
N1 1.013 6.190 0.489
C2 0.442 5.198 0.314
C3 -0.267 3.971 0.094
C4 -0.041 2.875 0.927
C5 -0.724 1.689 0.708
C6 -1.817 1.545 -0.559
C7 -2.377 0.330 -0.615
C8 -1.915 -0.933 -0.520
C9 -0.563 -1.345 -0.217
C10 -0.222 -2.642 -0.088
C11 1.108 -3.114 0.184
C12 1.615 -4.373 0.335
C13 3.011 -4.221 0.593
C14 3.248 -2.885 0.578
O15 2.104 -2.195 0.333
C16 -1.872 2.689 -1.154
C17 -1.193 3.878 -0.946
H18 0.659 2.960 1.745
H19 -0.570 0.856 1.379
H20 -3.398 0.464 -0.952
H21 -2.614 -1.733 -0.737
H22 0.206 -0.591 -0.123
H23 -0.977 -3.414 -0.189
H24 1.054 -5.288 0.270
H25 3.737 -4.994 0.763
H26 4.133 -2.293 0.717
H27 -2.590 2.617 -1.961
H28 -1.374 4.734 -1.581

Displacements:
N1 0.000 0.000 0.000
C2 0.000 0.000 0.000
C3 0.000 0.000 0.000
C4 0.000 0.000 0.000
C5 0.000 0.000 0.000
C6 -0.181 -0.023 -0.211
C7 0.000 0.000 0.000
C8 0.000 0.000 0.000
C9 0.000 0.000 0.000
C10 0.000 0.000 0.000
C11 0.000 0.000 0.000
C12 0.000 0.000 0.000
C13 0.000 0.000 0.000
C14 0.000 0.000 0.000
O15 0.000 0.000 0.000
C16 0.000 0.000 0.000
C17 0.000 0.000 0.000
H18 0.000 0.000 0.000
H19 0.000 0.000 0.000
H20 0.000 0.000 0.000
H21 0.000 0.000 0.000
H22 0.000 0.000 0.000
H23 0.000 0.000 0.000
H24 0.000 0.000 0.000
H25 0.000 0.000 0.000
H26 0.000 0.000 0.000
H27 0.000 0.000 0.000
H28 0.000 0.000 0.000

Forces:
N1 0.022 0.015 0.020
C2 -0.060 -0.022 -0.057
C3 -0.572 0.647 -1.027
C4 -0.609 -1.609 0.082
C5 -1.591 0.448 -2.395
C6 8.249 0.922 8.556
C7 -3.410 -3.019 -1.873
C8 0.403 -0.170 0.216
C9 -0.064 0.163 -0.130
C10 0.015 -0.107 0.003
C11 -0.025 0.024 0.000
C12 0.027 -0.017 0.014
C13 -0.012 0.026 -0.014
C14 -0.036 -0.036 0.004
O15 0.009 0.019 -0.010
C16 -2.569 2.194 -3.857
C17 1.042 0.571 0.979
H18 0.013 -0.034 0.056
H19 -0.154 -0.089 -0.073
H20 -0.481 -0.720 -0.113
H21 -0.044 0.069 0.157
H22 0.002 0.012 0.014
H23 0.009 0.008 0.010
H24 -0.009 -0.011 -0.002
H25 0.003 -0.008 0.001
H26 0.011 0.014 0.004
H27 -0.141 0.828 -0.578
H28 -0.027 -0.116 0.017

Work:
N1 0.000
C2 0.000
C3 0.000
C4 0.000
C5 0.000
C6 1.660
C7 0.000
C8 0.000
C9 0.000
C10 0.000
C11 0.000
C12 0.000
C13 0.000
C14 0.000
O15 0.000
C16 0.000
C17 0.000
H18 0.000
H19 0.000
H20 0.000
H21 0.000
H22 0.000
H23 0.000
H24 0.000
H25 0.000
H26 0.000
H27 0.000
H28 0.000

Sum of the work: 1.660 eV. Energy above the relaxed shape: 1.911 eV

N#CC1=CCC1:

Positions:
N1 2.799 1.575 0.841
C2 1.858 1.041 0.508
C3 0.663 0.423 0.104
C4 -0.197 0.571 -0.993
C5 -1.173 -0.537 -0.475
C6 -0.192 -0.651 0.747
H7 -0.114 1.204 -1.830
H8 -2.134 -0.165 -0.250
H9 -1.177 -1.386 -1.155
H10 -0.651 -0.423 1.679
H11 0.287 -1.641 0.801

Displacements:
N1 -0.022 0.002 -0.007
C2 0.020 -0.026 0.010
C3 0.029 -0.001 0.004
C4 -0.019 0.011 -0.030
C5 -0.045 -0.018 0.023
C6 -0.005 0.027 0.009
H7 0.040 -0.002 -0.003
H8 0.001 0.015 0.013
H9 0.008 0.009 -0.012
H10 -0.013 -0.003 -0.015
H11 -0.027 0.000 -0.016

Forces:
N1 2.829 1.490 1.012
C2 -2.395 -1.152 -0.953
C3 -2.526 -0.254 -1.948
C4 1.318 -1.339 3.218
C5 2.425 1.008 -0.737
C6 0.205 -0.981 -0.999
H7 -0.166 0.538 -0.933
H8 -1.151 0.169 0.222
H9 -0.259 -0.139 0.218
H10 -0.190 0.293 0.786
H11 -0.090 0.368 0.113

Work:
N1 0.033
C2 0.014
C3 0.040
C4 0.068
C5 0.072
C6 0.018
H7 0.002
H8 -0.002
H9 0.003
H10 0.005
H11 0.000

Sum of the work: 0.254 eV. Energy above the relaxed shape: 0.261 eV